**Conformers, computed (gas phase, atoms numbered as in the SMILES, hydrogens last, machine-learned potential, ±0.4 kJ/mol)**

COC(=O)c1n[nH]nc1C(=O)NCC(C)C

conformer: shape, energy above the lowest (kJ/mol)
- 1: C1-O2-C3-O4 0°; O2-C3-C5-N6 1°; N8-C9-C10-O11 -5°; C9-C10-N12-C13 177°; C10-N12-C13-C14 -83°; hydrogen bond N12-H···O4 1.82 Å, 0.00
- 2: C1-O2-C3-O4 -1°; O2-C3-C5-N6 -5°; N8-C9-C10-O11 1°; C9-C10-N12-C13 179°; C10-N12-C13-C14 -82°; hydrogen bond N12-H···O4 1.82 Å, 0.10
- 3: C1-O2-C3-O4 0°; O2-C3-C5-N6 8°; N8-C9-C10-O11 -9°; C9-C10-N12-C13 178°; C10-N12-C13-C14 -105°; hydrogen bond N12-H···O4 1.83 Å, 1.77
- 4: C1-O2-C3-O4 -6°; O2-C3-C5-N6 117°; N8-C9-C10-O11 170°; C9-C10-N12-C13 179°; C10-N12-C13-C14 82°, 7.46
- 5: C1-O2-C3-O4 -6°; O2-C3-C5-N6 122°; N8-C9-C10-O11 165°; C9-C10-N12-C13 177°; C10-N12-C13-C14 -102°, 8.38

COC(=O)c1n[nH]nc1NC(=O)Nc1cccc2ccccc12

- 1: C1-O2-C3-O4 0°; O2-C3-C5-N6 -1°; N8-C9-N10-C11 3°; C9-N10-C11-O12 177°; N10-C11-N13-C14 179°; hydrogen bond N10-H···O4 2.16 Å; hydrogen bond N13-H···N8 1.94 Å, 0.00
- 2: C1-O2-C3-O4 0°; O2-C3-C5-N6 -179°; N8-C9-N10-C11 2°; C9-N10-C11-O12 -180°; N10-C11-N13-C14 179°; hydrogen bond N13-H···N8 1.93 Å, 7.28
- 3: C1-O2-C3-O4 0°; O2-C3-C5-N6 -1°; N8-C9-N10-C11 2°; C9-N10-C11-O12 -178°; N10-C11-N13-C14 -175°; hydrogen bond N10-H···O4 2.16 Å; hydrogen bond N13-H···N8 1.97 Å, 9.21

COC(=O)c1nc(B(O)O)c2[nH]nnc2c1C

- 1: C1-O2-C3-O4 0°; O2-C3-C5-N6 1°; N6-C7-B8-O9 0°; C7-B8-O9-H21 0°; C7-B8-O10-H22 180°, 0.00
- 2: C1-O2-C3-O4 -1°; O2-C3-C5-N6 149°; N6-C7-B8-O9 1°; C7-B8-O9-H21 1°; C7-B8-O10-H22 -180°, 6.34
- 3: C1-O2-C3-O4 0°; O2-C3-C5-N6 175°; N6-C7-B8-O9 -180°; C7-B8-O9-H21 -180°; C7-B8-O10-H22 0°, 7.16
- 4: C1-O2-C3-O4 0°; O2-C3-C5-N6 -11°; N6-C7-B8-O9 179°; C7-B8-O9-H21 180°; C7-B8-O10-H22 -180°, 35.84

COC(=O)c1nc(Br)c(C(N)=O)c([N+](=O)[O-])c1OCC#N

- 1: C1-O2-C3-O4 1°; O2-C3-C5-N6 46°; C7-C9-C10-N11 -62°; C9-C10-N11-H25 177°; C9-C13-N14-O15 123°, 0.00
- 2: C1-O2-C3-O4 2°; O2-C3-C5-N6 -130°; C7-C9-C10-N11 -64°; C9-C10-N11-H25 177°; C9-C13-N14-O15 124°, 1.44
- 3: C1-O2-C3-O4 2°; O2-C3-C5-N6 28°; C7-C9-C10-N11 114°; C9-C10-N11-H25 -11°; C9-C13-N14-O15 -59°, 1.94
- 4: C1-O2-C3-O4 -1°; O2-C3-C5-N6 -42°; C7-C9-C10-N11 -120°; C9-C10-N11-H25 8°; C9-C13-N14-O15 -109°, 4.88